Computed geometry (isolated molecules, Å, at the energy minimum)

CC(=O)c1cccc(C(=O)/C=C(\CN)[C@@H]2CCc3nc[nH]c3C2)c1, C19H21N3O2:

45
CC(=O)c1cccc(C(=O)/C=C(\CN)[C@@H]2CCc3nc[nH]c3C2)c1
C 3.783 -1.988 -2.074
C 4.830 -1.540 -1.086
O 6.011 -1.724 -1.298
C 4.384 -0.857 0.169
C 5.351 -0.449 1.087
C 4.975 0.182 2.266
C 3.631 0.411 2.534
C 2.654 0.021 1.618
C 1.220 0.283 1.955
O 0.911 0.571 3.102
C 0.231 0.199 0.861
C -1.080 -0.053 1.029
C -1.699 -0.299 2.385
N -2.034 0.974 3.029
C -2.034 -0.089 -0.138
C -1.384 -0.168 -1.522
C -2.415 -0.462 -2.617
C -3.587 0.439 -2.436
N -4.572 0.689 -3.368
C -5.382 1.537 -2.781
N -4.973 1.844 -1.517
C -3.816 1.136 -1.287
C -2.986 1.125 -0.053
C 3.038 -0.616 0.438
H 4.278 -2.453 -2.920
H 3.101 -2.701 -1.610
H 3.191 -1.140 -2.417
H 6.390 -0.637 0.857
H 5.728 0.496 2.975
H 3.316 0.894 3.448
H 0.613 0.351 -0.139
H -1.026 -0.918 2.984
H -2.626 -0.856 2.239
H -2.598 0.793 3.849
H -1.166 1.380 3.359
H -2.652 -0.987 -0.016
H -0.890 0.783 -1.744
H -0.616 -0.943 -1.524
H -2.729 -1.508 -2.564
H -1.974 -0.315 -3.603
H -6.270 1.961 -3.216
H -5.430 2.469 -0.879
H -3.592 1.065 0.852
H -2.391 2.038 0.038
H 2.284 -0.941 -0.265

Rotational constants (GHz): 0.404, 0.108, 0.088

CC(=O)c1cccc(C(=O)O)c1CN, C10H11NO3:

25
CC(=O)c1cccc(C(=O)O)c1CN
C -0.579 -2.592 -2.136
C -0.917 -1.582 -1.070
O -1.966 -1.653 -0.457
C 0.042 -0.464 -0.813
C 0.780 0.039 -1.885
C 1.582 1.160 -1.729
C 1.649 1.781 -0.493
C 0.926 1.285 0.592
C 1.068 2.071 1.872
O 2.111 2.602 2.158
O -0.012 2.208 2.637
C 0.136 0.136 0.456
C -0.553 -0.461 1.660
N -1.784 0.295 1.934
H 0.459 -2.911 -2.067
H -1.248 -3.441 -2.033
H -0.728 -2.152 -3.122
H 0.711 -0.437 -2.853
H 2.142 1.550 -2.566
H 2.266 2.654 -0.337
H -0.793 1.705 2.291
H -0.734 -1.521 1.504
H 0.099 -0.355 2.526
H -2.425 0.142 1.164
H -2.232 -0.062 2.769

Rotational constants (GHz): 1.142, 0.552, 0.391